## Conformers, calculated (isolated molecules, atoms numbered as in the SMILES, hydrogens last, from a machine-learned potential, ±0.4 kJ/mol)

### CC[Si](C)(C)[C@H](F)Sc1nsc(C=O)n1

| conformer | shape | relative energy (kJ/mol) |
| --- | --- | --- |
| 1 | C1-C2-Si3-C4 58°; C2-Si3-C6-F7 77°; Si3-C6-S8-C9 -157°; C6-S8-C9-N10 5°; S11-C12-C13-O14 1° | 0.0 |
| 2 | C1-C2-Si3-C4 -63°; C2-Si3-C6-F7 -168°; Si3-C6-S8-C9 -158°; C6-S8-C9-N10 5°; S11-C12-C13-O14 0° | 1.0 |
| 3 | C1-C2-Si3-C4 57°; C2-Si3-C6-F7 -48°; Si3-C6-S8-C9 -159°; C6-S8-C9-N10 -173°; S11-C12-C13-O14 -1° | 1.8 |
| 4 | C1-C2-Si3-C4 -177°; C2-Si3-C6-F7 75°; Si3-C6-S8-C9 -159°; C6-S8-C9-N10 -172°; S11-C12-C13-O14 -1° | 2.2 |
| 5 | C1-C2-Si3-C4 -66°; C2-Si3-C6-F7 -52°; Si3-C6-S8-C9 -160°; C6-S8-C9-N10 -172°; S11-C12-C13-O14 -1° | 3.3 |

### CC[Si](C)(C)[C@H](NO)[C@H](C)n1cc(NO)c(C(=O)O)n1

| conformer | shape | relative energy (kJ/mol) |
| --- | --- | --- |
| 1 | C1-C2-Si3-C4 -59°; C2-Si3-C6-N7 177°; Si3-C6-N7-O8 158°; C6-N7-O8-H34 -126°; Si3-C6-C9-C10 -180°; hydrogen bond N7-H···N20 2.21 Å; hydrogen bond N14-H···O18 2.25 Å | 0.0 |
| 2 | C1-C2-Si3-C4 58°; C2-Si3-C6-N7 -142°; Si3-C6-N7-O8 -68°; C6-N7-O8-H34 -77°; Si3-C6-C9-C10 -68°; hydrogen bond O8-H···N20 2.09 Å; hydrogen bond N14-H···O18 2.25 Å | 8.4 |
| 3 | C1-C2-Si3-C4 66°; C2-Si3-C6-N7 46°; Si3-C6-N7-O8 43°; C6-N7-O8-H34 124°; Si3-C6-C9-C10 -178°; hydrogen bond N7-H···N20 2.23 Å; hydrogen bond O19-H···N20 2.17 Å | 9.3 |
| 4 | C1-C2-Si3-C4 176°; C2-Si3-C6-N7 -149°; Si3-C6-N7-O8 -52°; C6-N7-O8-H34 -130°; Si3-C6-C9-C10 -60°; hydrogen bond N14-H···O18 2.24 Å | 9.9 |
| 5 | C1-C2-Si3-C4 -68°; C2-Si3-C6-N7 -73°; Si3-C6-N7-O8 173°; C6-N7-O8-H34 -125°; Si3-C6-C9-C10 56°; hydrogen bond N14-H···O18 2.25 Å | 12.2 |

### CC[Si](C)(C)[C@H](NO)[C@@H](C)n1cc(NO)c(C(=O)O)n1

| conformer | shape | relative energy (kJ/mol) |
| --- | --- | --- |
| 1 | C1-C2-Si3-C4 -174°; C2-Si3-C6-N7 -77°; Si3-C6-N7-O8 177°; C6-N7-O8-H34 -127°; Si3-C6-C9-C10 -69°; hydrogen bond N14-H···O18 2.25 Å | 0.0 |
| 2 | C1-C2-Si3-C4 -63°; C2-Si3-C6-N7 174°; Si3-C6-N7-O8 168°; C6-N7-O8-H34 -127°; Si3-C6-C9-C10 -78°; hydrogen bond N7-H···N20 2.26 Å; hydrogen bond O15-H···O18 1.96 Å | 7.1 |
| 3 | C1-C2-Si3-C4 -177°; C2-Si3-C6-N7 -77°; Si3-C6-N7-O8 177°; C6-N7-O8-H34 -127°; Si3-C6-C9-C10 -67° | 8.2 |
| 4 | C1-C2-Si3-C4 -56°; C2-Si3-C6-N7 -158°; Si3-C6-N7-O8 147°; C6-N7-O8-H34 130°; Si3-C6-C9-C10 176°; hydrogen bond N14-H···O18 2.26 Å | 8.7 |
| 5 | C1-C2-Si3-C4 73°; C2-Si3-C6-N7 -42°; Si3-C6-N7-O8 146°; C6-N7-O8-H34 129°; Si3-C6-C9-C10 179°; hydrogen bond N14-H···O18 2.25 Å | 13.7 |

### CC[Si](C)(C)[C@H](c1cccnn1)c1cccc(O)c1CO

| conformer | shape | relative energy (kJ/mol) |
| --- | --- | --- |
| 1 | C1-C2-Si3-C4 69°; C2-Si3-C6-C7 41°; Si3-C6-C7-C8 75°; Si3-C6-C13-C14 -110°; C16-C17-O18-H40 -155°; hydrogen bond O18-H···O21 1.93 Å; hydrogen bond O21-H···N12 2.19 Å | 0.0 |
| 2 | C1-C2-Si3-C4 61°; C2-Si3-C6-C7 -100°; Si3-C6-C7-C8 77°; Si3-C6-C13-C14 -113°; C16-C17-O18-H40 -155°; hydrogen bond O18-H···O21 1.94 Å; hydrogen bond O21-H···N12 2.15 Å | 0.0 |
| 3 | C1-C2-Si3-C4 39°; C2-Si3-C6-C7 180°; Si3-C6-C7-C8 -178°; Si3-C6-C13-C14 -97°; C16-C17-O18-H40 -158°; hydrogen bond O18-H···O21 1.91 Å | 4.9 |
| 4 | C1-C2-Si3-C4 162°; C2-Si3-C6-C7 178°; Si3-C6-C7-C8 -177°; Si3-C6-C13-C14 -97°; C16-C17-O18-H40 -156°; hydrogen bond O18-H···O21 1.89 Å | 7.7 |
| 5 | C1-C2-Si3-C4 -36°; C2-Si3-C6-C7 -59°; Si3-C6-C7-C8 -84°; Si3-C6-C13-C14 33°; C16-C17-O18-H40 2° | 22.8 |

### CC[Si](C)(C)[C@]1(NC(=O)c2c[nH]nn2)CSC[C@H](N)[C@H](/C=N/O)O1

| conformer | shape | relative energy (kJ/mol) |
| --- | --- | --- |
| 1 | C1-C2-Si3-C4 -59°; C2-Si3-C6-N7 103°; Si3-C6-N7-C8 -60°; C6-N7-C8-O9 -5°; N7-C8-C10-C11 178° | 0.0 |
| 2 | C1-C2-Si3-C4 -61°; C2-Si3-C6-N7 -137°; Si3-C6-N7-C8 -62°; C6-N7-C8-O9 -8°; N7-C8-C10-C11 177° | 7.0 |
| 3 | C1-C2-Si3-C4 -177°; C2-Si3-C6-N7 26°; Si3-C6-N7-C8 55°; C6-N7-C8-O9 -10°; N7-C8-C10-C11 179° | 7.5 |
| 4 | C1-C2-Si3-C4 -67°; C2-Si3-C6-N7 -70°; Si3-C6-N7-C8 -88°; C6-N7-C8-O9 -6°; N7-C8-C10-C11 176°; hydrogen bond N7-H···N14 2.25 Å | 14.3 |
| 5 | C1-C2-Si3-C4 -177°; C2-Si3-C6-N7 74°; Si3-C6-N7-C8 -111°; C6-N7-C8-O9 -2°; N7-C8-C10-C11 178°; hydrogen bond N7-H···N14 2.21 Å; hydrogen bond N19-H···N22 2.29 Å | 17.6 |

### CC[Si](C)(C)[C@]1(NC(=O)c2c[nH]nn2)CSC[C@H](N)[C@@H](/C=N\O)O1

| conformer | shape | relative energy (kJ/mol) |
| --- | --- | --- |
| 1 | C1-C2-Si3-C4 -42°; C2-Si3-C6-N7 -93°; Si3-C6-N7-C8 46°; C6-N7-C8-O9 -15°; N7-C8-C10-C11 177° | 0.0 |
| 2 | C1-C2-Si3-C4 -165°; C2-Si3-C6-N7 -143°; Si3-C6-N7-C8 -66°; C6-N7-C8-O9 -6°; N7-C8-C10-C11 178°; hydrogen bond N7-H···O23 1.95 Å | 2.3 |
| 3 | C1-C2-Si3-C4 -153°; C2-Si3-C6-N7 -141°; Si3-C6-N7-C8 -58°; C6-N7-C8-O9 1°; N7-C8-C10-C11 -180° | 3.4 |
| 4 | C1-C2-Si3-C4 -164°; C2-Si3-C6-N7 79°; Si3-C6-N7-C8 -79°; C6-N7-C8-O9 -3°; N7-C8-C10-C11 179°; hydrogen bond N7-H···O23 1.99 Å | 5.8 |